# Computed effects of one substituent (gas phase, 298.15 K, machine-learned potential, ±0.4 kcal/mol)

## Bond dissociation enthalpy

substituent      molecule             product                      bond dissociation enthalpy (kcal/mol)
azido            CC(CCl)N=[N+]=[N-]   [CH3] + [N-]=[N+]=N[CH]CCl   81.4
dimethylamino    CC(CCl)N(C)C         [CH3] + CN(C)[CH]CCl         77.3
ethyl            CCC(C)CCl            CC[CH]CCl + [CH3]            87.5
hydroxymethyl    CC(CO)CCl            [CH3] + OC[CH]CCl            89.2
benzyl           CC(CCl)Cc1ccccc1     [CH3] + ClC[CH]Cc1ccccc1     88.5
acetoxy          CC(=O)OC(C)CCl       CC(=O)O[CH]CCl + [CH3]       88.4
phenyl           CC(CCl)c1ccccc1      [CH3] + ClC[CH]c1ccccc1      77.5
methylsulfonyl   CC(CCl)S(C)(=O)=O    [CH3] + CS(=O)(=O)[CH]CCl    90.2
nitro            CC(CCl)[N+](=O)[O-]  [CH3] + O=[N+]([O-])[CH]CCl  89.7
trifluoromethyl  CC(CCl)C(F)(F)F      [CH3] + FC(F)(F)[CH]CCl      92.4
methyl           CC(C)CCl             [CH3] + C[CH]CCl             87.5
methylthio       CSC(C)CCl            CS[CH]CCl + [CH3]            81.7

substituent      molecule                 product                         bond dissociation enthalpy (kcal/mol)
acetoxy          COC(=O)CC(C)(C)OC(C)=O   COC(=O)C[C](C)OC(C)=O + [CH3]   88.8
aminomethyl      COC(=O)CC(C)(C)CN        COC(=O)C[C](C)CN + [CH3]        88.2
ethynyl          C#CC(C)(C)CC(=O)OC       C#C[C](C)CC(=O)OC + [CH3]       76.7
cyano            COC(=O)CC(C)(C)C#N       COC(=O)C[C](C)C#N + [CH3]       80.6
cyclopropyl      COC(=O)CC(C)(C)C1CC1     COC(=O)C[C](C)C1CC1 + [CH3]     85.0
hydroxymethyl    COC(=O)CC(C)(C)CO        COC(=O)C[C](C)CO + [CH3]        88.2
carbamoyl        COC(=O)CC(C)(C)C(N)=O    COC(=O)C[C](C)C(N)=O + [CH3]    82.2
ethyl            CCC(C)(C)CC(=O)OC        CC[C](C)CC(=O)OC + [CH3]        86.7
trifluoromethyl  COC(=O)CC(C)(C)C(F)(F)F  COC(=O)C[C](C)C(F)(F)F + [CH3]  89.6
amino            COC(=O)CC(C)(C)N         COC(=O)C[C](C)N + [CH3]         82.0
dimethylamino    COC(=O)CC(C)(C)N(C)C     COC(=O)C[C](C)N(C)C + [CH3]     79.6
fluoro           COC(=O)CC(C)(C)F         COC(=O)C[C](C)F + [CH3]         91.7

## Deprotonation enthalpy

substituent     molecule                  product                      deprotonation enthalpy (kcal/mol)
hydroxymethyl   O=C(N[SiH3])NCO           O=C([N-][SiH3])NCO           345.9
H               NC(=O)N[SiH3]             NC(=O)[N-][SiH3]             352.2
methoxymethyl   COCNC(=O)N[SiH3]          COCNC(=O)[N-][SiH3]          347.8
trimethylsilyl  C[Si](C)(C)NC(=O)N[SiH3]  C[Si](C)(C)NC(=O)[N-][SiH3]  349.0
cyclopropyl     O=C(N[SiH3])NC1CC1        O=C([N-][SiH3])NC1CC1        353.0
allyl           C=CCNC(=O)N[SiH3]         C=CCNC(=O)[N-][SiH3]         350.4